## Enthalpies of isomers of C5H8OS2, calculated (isolated molecules, 298.15 K, machine-learned potential, ±0.18 kcal/mol)

isomer	ΔH relative to the lowest isomer listed (kcal/mol)
C=C[C@H](S)O/C=C\S	0.0
C=C[C@H](S)O/C=C/S	2.2